Calculated conformers (isolated molecules, atoms numbered as in the SMILES, hydrogens last, ±0.004 eV):

**COC(=O)C/C=C/C(=O)CC(=O)OC**

conformer: shape, relative energy (eV)
- 1: C1-O2-C3-O4 0°; O2-C3-C5-C6 176°; C3-C5-C6-C7 116°; C6-C7-C8-O9 -176°; C7-C8-C10-C11 55°, 0.000
- 2: C1-O2-C3-O4 0°; O2-C3-C5-C6 -163°; C3-C5-C6-C7 128°; C6-C7-C8-O9 -171°; C7-C8-C10-C11 58°, 0.004
- 3: C1-O2-C3-O4 1°; O2-C3-C5-C6 -166°; C3-C5-C6-C7 133°; C6-C7-C8-O9 -179°; C7-C8-C10-C11 179°, 0.032
- 4: C1-O2-C3-O4 0°; O2-C3-C5-C6 173°; C3-C5-C6-C7 -127°; C6-C7-C8-O9 7°; C7-C8-C10-C11 55°, 0.066
- 5: C1-O2-C3-O4 0°; O2-C3-C5-C6 -58°; C3-C5-C6-C7 118°; C6-C7-C8-O9 174°; C7-C8-C10-C11 -63°, 0.078

**COC(=O)C/C=C/C(=O)CC(C)(C)C**

- 1: C1-O2-C3-O4 0°; O2-C3-C5-C6 -166°; C3-C5-C6-C7 132°; C6-C7-C8-O9 -176°; C7-C8-C10-C11 99°, 0.000
- 2: C1-O2-C3-O4 0°; O2-C3-C5-C6 -165°; C3-C5-C6-C7 131°; C6-C7-C8-O9 179°; C7-C8-C10-C11 -101°, 0.014
- 3: C1-O2-C3-O4 0°; O2-C3-C5-C6 168°; C3-C5-C6-C7 -130°; C6-C7-C8-O9 -178°; C7-C8-C10-C11 -178°, 0.014
- 4: C1-O2-C3-O4 1°; O2-C3-C5-C6 58°; C3-C5-C6-C7 118°; C6-C7-C8-O9 0°; C7-C8-C10-C11 180°, 0.040
- 5: C1-O2-C3-O4 0°; O2-C3-C5-C6 45°; C3-C5-C6-C7 120°; C6-C7-C8-O9 -179°; C7-C8-C10-C11 178°, 0.042

**COC(=O)C/C=C/C(=O)CC(C)=O**

- 1: C1-O2-C3-O4 3°; O2-C3-C5-C6 64°; C3-C5-C6-C7 119°; C6-C7-C8-O9 175°; C7-C8-C10-C11 80°, 0.000
- 2: C1-O2-C3-O4 0°; O2-C3-C5-C6 -47°; C3-C5-C6-C7 -120°; C6-C7-C8-O9 171°; C7-C8-C10-C11 84°, 0.001
- 3: C1-O2-C3-O4 1°; O2-C3-C5-C6 -170°; C3-C5-C6-C7 -117°; C6-C7-C8-O9 -175°; C7-C8-C10-C11 -70°, 0.019
- 4: C1-O2-C3-O4 -1°; O2-C3-C5-C6 170°; C3-C5-C6-C7 -131°; C6-C7-C8-O9 0°; C7-C8-C10-C11 72°, 0.041
- 5: C1-O2-C3-O4 0°; O2-C3-C5-C6 -47°; C3-C5-C6-C7 -119°; C6-C7-C8-O9 -180°; C7-C8-C10-C11 -177°, 0.066

**COC(=O)C/C=C\C(=O)CC(F)(F)F**

- 1: C1-O2-C3-O4 0°; O2-C3-C5-C6 -178°; C3-C5-C6-C7 179°; C6-C7-C8-O9 2°; C7-C8-C10-C11 73°, 0.000
- 2: C1-O2-C3-O4 -1°; O2-C3-C5-C6 -178°; C3-C5-C6-C7 176°; C6-C7-C8-O9 1°; C7-C8-C10-C11 -74°, 0.001
- 3: C1-O2-C3-O4 0°; O2-C3-C5-C6 -174°; C3-C5-C6-C7 170°; C6-C7-C8-O9 9°; C7-C8-C10-C11 70°, 0.002
- 4: C1-O2-C3-O4 -2°; O2-C3-C5-C6 -165°; C3-C5-C6-C7 63°; C6-C7-C8-O9 5°; C7-C8-C10-C11 -74°, 0.039